**Bond strengths, computed (gas phase, 298.15 K, ±1.9 kJ/mol)**

**O=CC(O)C(O)C=O**

bond: radicals formed; bond dissociation enthalpy (kJ/mol)
C-C: formyl radical ([CH]=O) + O=CC(O)[CH]O; 332
C-O: O=C[CH]C(O)C=O + hydroxyl radical ([OH]); 370
C-C: O=C[CH]O + O=C[CH]O; 216
C-H: O=[C]C(O)C(O)C=O + hydrogen atom ([H]); 385
C-H: O=C[C](O)C(O)C=O + hydrogen atom ([H]); 337
O-H: [O]C(C=O)C(O)C=O + hydrogen atom ([H]); 462

**O=CC(O)C(O)CCO**

C-C: formyl radical ([CH]=O) + O[CH]C(O)CCO; 333
C-O: O=C[CH]C(O)CCO + hydroxyl radical ([OH]); 371
C-C: O=C[CH]O + O[CH]CCO; 282
C-O: O=CC(O)[CH]CCO + hydroxyl radical ([OH]); 405
C-C: O=CC(O)[CH]O + [CH2]CO; 368
C-C: [CH2]C(O)C(O)C=O + [CH2]O; 370
C-O: [CH2]CC(O)C(O)C=O + hydroxyl radical ([OH]); 401
C-H: O=[C]C(O)C(O)CCO + hydrogen atom ([H]); 383
C-H: O=C[C](O)C(O)CCO + hydrogen atom ([H]); 331
O-H: [O]C(C=O)C(O)CCO + hydrogen atom ([H]); 457
C-H: O=CC(O)[C](O)CCO + hydrogen atom ([H]); 389
O-H: [O]C(CCO)C(O)C=O + hydrogen atom ([H]); 452
C-H: O=CC(O)C(O)[CH]CO + hydrogen atom ([H]); 413
C-H: O=CC(O)C(O)C[CH]O + hydrogen atom ([H]); 398
O-H: [O]CCC(O)C(O)C=O + hydrogen atom ([H]); 441

**O=CC(O)C(O)CCl**

C-C: formyl radical ([CH]=O) + O[CH]C(O)CCl; 336
C-O: O=C[CH]C(O)CCl + hydroxyl radical ([OH]); 374
C-C: O=C[CH]O + O[CH]CCl; 282
C-O: O=CC(O)[CH]CCl + hydroxyl radical ([OH]); 403
C-C: O=CC(O)[CH]O + [CH2]Cl; 357
C-Cl: [CH2]C(O)C(O)C=O + chlorine atom ([Cl]); 357
C-H: O=[C]C(O)C(O)CCl + hydrogen atom ([H]); 386
C-H: O=C[C](O)C(O)CCl + hydrogen atom ([H]); 336
O-H: [O]C(C=O)C(O)CCl + hydrogen atom ([H]); 459
C-H: O=CC(O)[C](O)CCl + hydrogen atom ([H]); 392
O-H: [O]C(CCl)C(O)C=O + hydrogen atom ([H]); 460
C-H: O=CC(O)C(O)[CH]Cl + hydrogen atom ([H]); 417

**O=CC(O)C(O)F**

C-C: formyl radical ([CH]=O) + O[CH]C(O)F; 335
C-O: O=C[CH]C(O)F + hydroxyl radical ([OH]); 377
C-C: O=C[CH]O + O[CH]F; 302
C-O: O=CC(O)[CH]F + hydroxyl radical ([OH]); 443
C-F: O=CC(O)[CH]O + fluorine atom ([F]); 484
C-H: O=[C]C(O)C(O)F + hydrogen atom ([H]); 384
C-H: O=C[C](O)C(O)F + hydrogen atom ([H]); 344
O-H: [O]C(C=O)C(O)F + hydrogen atom ([H]); 460
C-H: O=CC(O)[C](O)F + hydrogen atom ([H]); 416
O-H: [O]C(F)C(O)C=O + hydrogen atom ([H]); 445

**O=CC(O)C(O)O**

C-C: formyl radical ([CH]=O) + O[CH]C(O)O; 331
C-O: O=C[CH]C(O)O + hydroxyl radical ([OH]); 377
C-C: O=C[CH]O + O[CH]O; 299
C-O: O=CC(O)[CH]O + hydroxyl radical ([OH]); 408
C-H: O=[C]C(O)C(O)O + hydrogen atom ([H]); 379
C-H: O=C[C](O)C(O)O + hydrogen atom ([H]); 345
O-H: [O]C(C=O)C(O)O + hydrogen atom ([H]); 456
C-H: O=CC(O)[C](O)O + hydrogen atom ([H]); 394
O-H: [O]C(O)C(O)C=O + hydrogen atom ([H]); 444

**O=CC(O)C(O)S**

C-C: formyl radical ([CH]=O) + O[CH]C(O)S; 328
C-O: O=C[CH]C(O)S + hydroxyl radical ([OH]); 370
C-C: O=C[CH]O + O[CH]S; 273
C-O: O=CC(O)[CH]S + hydroxyl radical ([OH]); 376
C-S: O=CC(O)[CH]O + sulfanyl radical ([SH]); 296
C-H: O=[C]C(O)C(O)S + hydrogen atom ([H]); 384
C-H: O=C[C](O)C(O)S + hydrogen atom ([H]); 337
O-H: [O]C(C=O)C(O)S + hydrogen atom ([H]); 458
C-H: O=CC(O)[C](O)S + hydrogen atom ([H]); 386
O-H: [O]C(S)C(O)C=O + hydrogen atom ([H]); 443
S-H: O=CC(O)C(O)[S] + hydrogen atom ([H]); 371